Torsional profiles (calculated, isolated molecules, the rest relaxed at each angle, atoms numbered as in the SMILES, hydrogens last, machine-learned potential, ±0.4 kJ/mol):

**C[SiH2]c1ccc(N)cc1**

| C1-Si2-C3-C4 angle (degrees) | relative energy (kJ/mol) |
| --- | --- |
| 0 | 0.9 |
| 60 | 0.1 |
| 120 | 0.1 |
| 180 | 0.9 |
| 240 | 0.1 |
| 300 | 0.1 |

**C/C=C/CCl**

| C2-C3-C4-Cl5 angle (degrees) | relative energy (kJ/mol) |
| --- | --- |
| 0 | 3.7 |
| 60 | 10.9 |
| 120 | 0.0 |
| 180 | 12.4 |
| 240 | 0.0 |
| 300 | 10.9 |